Calculated bond dissociation enthalpies of CSc1ccncc1NC(C)=O (isolated molecules, 298.15 K, machine-learned potential, ±2 kJ/mol)

bond: radicals formed | bond dissociation enthalpy (kJ/mol)
C-S: [CH3] + CC(=O)Nc1cnccc1[S] | 275
C-N: CSc1ccncc1[NH] + C[C]=O | 336
C-S: C[S] + CC(=O)Nc1[c]ccnc1 | 362
C-C: CSc1ccncc1N[C]=O + [CH3] | 371
N-H: CSc1ccncc1[N]C(C)=O + [H] | 394
C-H: [CH2]Sc1ccncc1NC(C)=O + [H] | 396
C-H: [CH2]C(=O)Nc1cnccc1SC + [H] | 408
C-H: CSc1ccn[c]c1NC(C)=O + [H] | 449
C-H: CSc1c[c]ncc1NC(C)=O + [H] | 449
C-N: CSc1[c]cncc1 + CC([NH])=O | 453
C-H: CSc1[c]cncc1NC(C)=O + [H] | 468